# Computed reaction thermochemistry (isolated molecules, 298.15 K, from a machine-learned potential, ±4 kJ/mol)

reaction: type; reaction enthalpy (kJ/mol)
C#CC1CCC(Br)CC1(C(C)=O)C(C)C + C#N (hydrogen cyanide) → C#CC1CCC(Br)CC1(C(C)C)C(C)(O)C#N: addition of hydrogen cyanide to the carbonyl group; -2.2
C#CC1CCC(Br)CC1(C(C)=O)C(C)C + ClCl (chlorine) → C#CC1(Cl)CCC(Br)CC1(C(C)=O)C(C)C + Cl (hydrogen chloride): chlorination of a saturated carbon; -90.8